# Computed enthalpies of isomers (gas phase, 298.15 K)

## C9H15F3OSi (±0.03 eV)

| isomer | relative enthalpy (eV) |
| --- | --- |
| C=C[C@H](O/C=C/C(F)(F)F)[Si](C)(C)C | 0.231 |
| C[Si](C)(C)/C(=C\OC(F)(F)F)C1CC1 | 0.105 |
| C[Si](C)(C)/C=C(\OC(F)(F)F)C1CC1 | 0.000 |
| C=CO[C@H](/C=C/[Si](C)(C)C)C(F)(F)F | 0.196 |
| C[Si](C)(C)[C@H]1C[C@@H]1/C=C\OC(F)(F)F | 0.058 |

## C9H14O3 (±0.01 eV)

| isomer | relative enthalpy (eV) |
| --- | --- |
| CC(=O)CC[C@H](CC=O)[C@H]1CO1 | 0.000 |
| CC(=O)CC[C@H](CC=O)[C@@H]1CO1 | 0.098 |

## C10H13NO2 (±0.01 eV)

| isomer | relative enthalpy (eV) |
| --- | --- |
| C#C[C@]12N[C@H]1[C@H](CO)C[C@H]2C(C)=O | 0.049 |
| C#C[C@]12N[C@H]1[C@H](CO)C[C@@H]2C(C)=O | 0.066 |
| C#C[C@]12N[C@H]1[C@@H](CO)C[C@H]2C(C)=O | 0.000 |